Geometry and vibrations, calculated (gas phase, Å, at the energy minimum):

C=COCC(C)=O, C5H8O2:

15
C=COCC(C)=O C5H8O2
C -0.827 0.731 1.680
C -0.256 -0.473 1.649
O 0.753 -0.892 0.842
C 1.296 0.089 -0.018
C 0.409 0.434 -1.209
C -0.560 -0.612 -1.680
O 0.550 1.503 -1.757
H -1.620 0.897 2.391
H -0.544 1.550 1.037
H -0.569 -1.275 2.301
H 1.538 1.005 0.521
H 2.216 -0.340 -0.413
H -1.025 -0.281 -2.602
H -0.043 -1.560 -1.828
H -1.318 -0.777 -0.914

Frequencies (harmonic, cm-1): 63, 116, 138, 186, 280, 338, 431, 484, 534, 630, 718, 784, 850, 877, 941, 995, 1012, 1057, 1109, 1228, 1272, 1293, 1355, 1370, 1398, 1444, 1469, 1481, 1489, 1680, 1780, 3050, 3057, 3116, 3122, 3170, 3178, 3213, 3272
Zero-point energy: 322.9 kJ/mol
Entropy at 298.15 K (vibrations below 60 cm^-1 counted as 60): 362.5 J/(mol K)
Rotational constants (GHz): 4.269, 1.886, 1.817

C=COCC=O, C4H6O2:

12
C=COCC=O C4H6O2
C -0.564 1.385 -0.716
C 0.730 1.084 -0.601
O 1.278 -0.118 -0.283
C 0.353 -1.156 -0.043
C -0.386 -0.955 1.264
O -1.383 -1.568 1.550
H -0.827 2.397 -0.978
H -1.365 0.680 -0.564
H 1.507 1.817 -0.758
H 0.940 -2.070 0.038
H -0.359 -1.267 -0.862
H 0.075 -0.228 1.954

Frequencies (harmonic, cm-1): 74, 166, 184, 318, 380, 490, 630, 714, 752, 847, 931, 995, 1049, 1062, 1124, 1243, 1284, 1347, 1359, 1407, 1444, 1487, 1680, 1790, 2950, 3052, 3116, 3182, 3217, 3275
Zero-point energy: 248.5 kJ/mol
Entropy at 298.15 K (vibrations below 60 cm^-1 counted as 60): 332.4 J/(mol K)
Rotational constants (GHz): 7.071, 2.497, 2.019

C=COCCc1ccccc1, C10H12O:

23
C=COCCc1ccccc1 C10H12O
C -1.094 -3.716 -0.869
C -1.193 -3.512 0.445
O -0.910 -2.380 1.130
C -0.459 -1.284 0.351
C -0.198 -0.122 1.289
C 0.284 1.077 0.520
C -0.622 1.999 -0.003
C -0.181 3.085 -0.751
C 1.178 3.262 -0.988
C 2.090 2.348 -0.474
C 1.644 1.264 0.274
H -1.361 -4.686 -1.256
H -0.759 -2.965 -1.566
H -1.532 -4.285 1.119
H 0.454 -1.560 -0.184
H -1.220 -1.019 -0.390
H -1.119 0.113 1.823
H 0.545 -0.425 2.026
H -1.680 1.868 0.185
H -0.896 3.794 -1.143
H 1.523 4.107 -1.566
H 3.148 2.481 -0.650
H 2.359 0.557 0.678

Frequencies (harmonic, cm-1): 24, 66, 74, 110, 193, 255, 287, 347, 349, 410, 505, 592, 609, 629, 712, 713, 766, 814, 830, 835, 860, 926, 973, 988, 992, 1005, 1019, 1032, 1045, 1050, 1106, 1112, 1173, 1199, 1226, 1230, 1250, 1312, 1324, 1336, 1354, 1363, 1418, 1453, 1488, 1500, 1524, 1534, 1633, 1656, 1680, 3011, 3056, 3058, 3111, 3170, 3170, 3181, 3187, 3196, 3207, 3208, 3275
Zero-point energy: 512.7 kJ/mol
Entropy at 298.15 K (vibrations below 60 cm^-1 counted as 60): 423.0 J/(mol K)
Rotational constants (GHz): 2.941, 0.461, 0.457

C=COCN, C3H7NO:

12
C=COCN C3H7NO
C 1.371 -1.430 0.112
C 0.225 -1.316 -0.564
O -0.641 -0.277 -0.559
C -0.276 0.835 0.270
N -1.251 1.864 0.198
H 1.946 -2.334 -0.007
H 1.756 -0.669 0.771
H -0.129 -2.102 -1.216
H -0.185 0.483 1.299
H 0.689 1.214 -0.067
H -2.151 1.531 0.512
H -1.353 2.199 -0.749

Frequencies (harmonic, cm-1): 115, 220, 243, 377, 427, 604, 715, 822, 831, 955, 964, 998, 998, 1191, 1241, 1261, 1349, 1397, 1420, 1456, 1530, 1675, 1682, 3042, 3094, 3181, 3204, 3275, 3531, 3619
Zero-point energy: 271.7 kJ/mol
Entropy at 298.15 K (vibrations below 60 cm^-1 counted as 60): 312.6 J/(mol K)
Rotational constants (GHz): 16.843, 2.892, 2.541

C=COCN(C)C, C5H11NO:

18
C=COCN(C)C C5H11NO
C 1.997 -2.073 -0.785
C 1.003 -1.441 -1.414
O 0.167 -0.506 -0.914
C 0.378 -0.151 0.464
N -0.550 0.832 0.881
C -1.927 0.366 0.861
C -0.398 2.096 0.180
H 2.259 -1.900 0.246
H 2.569 -2.799 -1.338
H 0.772 -1.644 -2.451
H 0.260 -1.052 1.071
H 1.395 0.234 0.566
H -2.558 1.103 1.354
H -2.303 0.206 -0.156
H -1.999 -0.572 1.409
H -0.689 2.033 -0.874
H 0.641 2.418 0.234
H -1.016 2.849 0.666

Frequencies (harmonic, cm-1): 69, 117, 169, 230, 244, 246, 260, 400, 461, 533, 606, 715, 828, 867, 938, 992, 999, 1063, 1078, 1114, 1124, 1192, 1235, 1238, 1347, 1356, 1367, 1413, 1445, 1456, 1472, 1489, 1502, 1514, 1520, 1530, 1677, 2996, 2999, 3028, 3084, 3084, 3085, 3124, 3126, 3181, 3199, 3275
Zero-point energy: 418.6 kJ/mol
Entropy at 298.15 K (vibrations below 60 cm^-1 counted as 60): 370.6 J/(mol K)
Rotational constants (GHz): 5.972, 1.429, 1.360